Conformers, computed (isolated molecules, atoms numbered as in the SMILES, hydrogens last, from a machine-learned potential, ±0.4 kJ/mol):

**CS(=O)(=O)CC(=O)/C=C(/O)c1ccccc1**

conformer	shape	ΔE (kJ/mol)
1	C1-S2-C5-C6 71°; S2-C5-C6-O7 -69°; C5-C6-C8-C9 -5°; C8-C9-O10-H23 172°; C8-C9-C11-C12 -64°	0.00
2	C1-S2-C5-C6 72°; S2-C5-C6-O7 -74°; C5-C6-C8-C9 -156°; C8-C9-O10-H23 -169°; C8-C9-C11-C12 53°	0.34
3	C1-S2-C5-C6 71°; S2-C5-C6-O7 -59°; C5-C6-C8-C9 -17°; C8-C9-O10-H23 -6°; C8-C9-C11-C12 -48°	0.94

**C[S@](=O)/C(O)=C/C(=O)CC1CC1**

conformer	shape	ΔE (kJ/mol)
1	C1-S2-C4-O5 -64°; S2-C4-O5-H16 -177°; C4-C6-C7-O8 -1°; C6-C7-C9-C10 -68°; C7-C9-C10-C11 -147°; hydrogen bond O5-H···O8 1.65 Å	0.00
2	C1-S2-C4-O5 -64°; S2-C4-O5-H16 -177°; C4-C6-C7-O8 -1°; C6-C7-C9-C10 -89°; C7-C9-C10-C11 83°; hydrogen bond O5-H···O8 1.64 Å	0.40
3	C1-S2-C4-O5 -64°; S2-C4-O5-H16 -177°; C4-C6-C7-O8 0°; C6-C7-C9-C10 172°; C7-C9-C10-C11 -157°; hydrogen bond O5-H···O8 1.66 Å	0.42
4	C1-S2-C4-O5 -64°; S2-C4-O5-H16 -177°; C4-C6-C7-O8 0°; C6-C7-C9-C10 -169°; C7-C9-C10-C11 157°; hydrogen bond O5-H···O8 1.65 Å	0.42
5	C1-S2-C4-O5 -65°; S2-C4-O5-H16 -177°; C4-C6-C7-O8 0°; C6-C7-C9-C10 -138°; C7-C9-C10-C11 87°; hydrogen bond O5-H···O8 1.63 Å	1.93

**C[S@](=O)/C(O)=C/C(=O)CCCl**

conformer	shape	ΔE (kJ/mol)
1	C1-S2-C4-O5 -64°; S2-C4-O5-H15 -177°; C4-C6-C7-O8 -1°; C6-C7-C9-C10 -178°; C7-C9-C10-Cl11 180°; hydrogen bond O5-H···O8 1.67 Å	0.00
2	C1-S2-C4-O5 -65°; S2-C4-O5-H15 -177°; C4-C6-C7-O8 0°; C6-C7-C9-C10 -150°; C7-C9-C10-Cl11 70°; hydrogen bond O5-H···O8 1.66 Å	0.24
3	C1-S2-C4-O5 -65°; S2-C4-O5-H15 -176°; C4-C6-C7-O8 0°; C6-C7-C9-C10 154°; C7-C9-C10-Cl11 -71°; hydrogen bond O5-H···O8 1.66 Å	0.91
4	C1-S2-C4-O5 -66°; S2-C4-O5-H15 -177°; C4-C6-C7-O8 -2°; C6-C7-C9-C10 -56°; C7-C9-C10-Cl11 -60°; hydrogen bond O5-H···O8 1.66 Å	3.57

**C[S@](=O)/C(O)=C\C(=O)CCCl**

conformer	shape	ΔE (kJ/mol)
1	C1-S2-C4-O5 102°; S2-C4-O5-H15 2°; C4-C6-C7-O8 6°; C6-C7-C9-C10 -150°; C7-C9-C10-Cl11 70°; hydrogen bond O5-H···O3 1.68 Å	0.00
2	C1-S2-C4-O5 101°; S2-C4-O5-H15 2°; C4-C6-C7-O8 8°; C6-C7-C9-C10 -179°; C7-C9-C10-Cl11 -180°; hydrogen bond O5-H···O3 1.69 Å	0.95
3	C1-S2-C4-O5 101°; S2-C4-O5-H15 2°; C4-C6-C7-O8 9°; C6-C7-C9-C10 151°; C7-C9-C10-Cl11 -71°; hydrogen bond O5-H···O3 1.68 Å	2.77
4	C1-S2-C4-O5 104°; S2-C4-O5-H15 1°; C4-C6-C7-O8 1°; C6-C7-C9-C10 -61°; C7-C9-C10-Cl11 -58°; hydrogen bond O5-H···O3 1.68 Å	5.74
5	C1-S2-C4-O5 101°; S2-C4-O5-H15 2°; C4-C6-C7-O8 9°; C6-C7-C9-C10 99°; C7-C9-C10-Cl11 179°; hydrogen bond O5-H···O3 1.68 Å	6.45

**C[S@](=O)/C(O)=C/C(=O)CN**

conformer	shape	ΔE (kJ/mol)
1	C1-S2-C4-O5 -64°; S2-C4-O5-H14 -177°; C4-C6-C7-O8 -1°; C6-C7-C9-N10 -179°; C7-C9-N10-H18 -58°; hydrogen bond O5-H···O8 1.67 Å	0.00
2	C1-S2-C4-O5 -65°; S2-C4-O5-H14 -177°; C4-C6-C7-O8 -1°; C6-C7-C9-N10 -166°; C7-C9-N10-H18 -153°; hydrogen bond O5-H···O8 1.68 Å	3.44
3	C1-S2-C4-O5 -64°; S2-C4-O5-H14 -177°; C4-C6-C7-O8 0°; C6-C7-C9-N10 166°; C7-C9-N10-H18 153°; hydrogen bond O5-H···O8 1.68 Å	3.81
4	C1-S2-C4-O5 -64°; S2-C4-O5-H14 -177°; C4-C6-C7-O8 0°; C6-C7-C9-N10 -4°; C7-C9-N10-H18 62°; hydrogen bond O5-H···O8 1.63 Å	7.24

**C[S@](=O)/C(O)=C\C(=O)CN**

conformer	shape	ΔE (kJ/mol)
1	C1-S2-C4-O5 101°; S2-C4-O5-H14 2°; C4-C6-C7-O8 8°; C6-C7-C9-N10 180°; C7-C9-N10-H18 58°; hydrogen bond O5-H···O3 1.69 Å	0.00
2	C1-S2-C4-O5 101°; S2-C4-O5-H14 2°; C4-C6-C7-O8 8°; C6-C7-C9-N10 168°; C7-C9-N10-H18 25°; hydrogen bond O5-H···O3 1.69 Å	3.67
3	C1-S2-C4-O5 101°; S2-C4-O5-H14 3°; C4-C6-C7-O8 8°; C6-C7-C9-N10 24°; C7-C9-N10-H18 -167°; hydrogen bond O5-H···O3 1.69 Å	5.85